Calculated enthalpies of isomers (isolated molecules, 298.15 K, ±0.3 kcal/mol):

C11H11N3O4

| isomer | relative enthalpy (kcal/mol) |
| --- | --- |
| NC[C@@H]1C(=O)NC(=O)[C@H]1c1ccc([N+](=O)[O-])cc1 | 0.0 |
| NC[C@@H]1C(=O)NC(=O)[C@@H]1c1ccc([N+](=O)[O-])cc1 | 2.0 |

C11H24N2S

| isomer | relative enthalpy (kcal/mol) |
| --- | --- |
| CS[C@@H]1C[C@@H](N(N)C(C)(C)C)C[C@@H]1C | 0.0 |
| CS[C@@H]1C[C@@H](N(N)C(C)(C)C)C[C@H]1C | 0.1 |
| CS[C@@H]1C[C@H](N(N)C(C)(C)C)C[C@H]1C | 0.2 |
| CS[C@@H]1C[C@H](N(N)C(C)(C)C)C[C@@H]1C | 0.6 |